# Calculated conformers (isolated molecules, atoms numbered as in the SMILES, hydrogens last, ±0.1 kcal/mol)

## CN(C)[C@H](O)C(=O)OCC(C)(C)C

conformer: shape | relative energy (kcal/mol)
1: C1-N2-C4-O5 61°; N2-C4-O5-H21 -114°; N2-C4-C6-O7 119°; C4-C6-O8-C9 179°; C6-O8-C9-C10 -172°; hydrogen bond O5-H···O7 2.03 Å | 0.00
2: C1-N2-C4-O5 54°; N2-C4-O5-H21 -99°; N2-C4-C6-O7 102°; C4-C6-O8-C9 175°; C6-O8-C9-C10 -108°; hydrogen bond O5-H···O7 2.13 Å | 0.03
3: C1-N2-C4-O5 -65°; N2-C4-O5-H21 -109°; N2-C4-C6-O7 114°; C4-C6-O8-C9 -179°; C6-O8-C9-C10 106°; hydrogen bond O5-H···O7 2.05 Å | 0.70
4: C1-N2-C4-O5 70°; N2-C4-O5-H21 -123°; N2-C4-C6-O7 118°; C4-C6-O8-C9 -173°; C6-O8-C9-C10 -104°; hydrogen bond O5-H···O7 2.01 Å | 2.67
5: C1-N2-C4-O5 61°; N2-C4-O5-H21 -91°; N2-C4-C6-O7 -79°; C4-C6-O8-C9 -179°; C6-O8-C9-C10 176° | 3.09

## CN(C)[C@H](O)C(=O)OCC1CC1

1: C1-N2-C4-O5 61°; N2-C4-O5-H20 -108°; N2-C4-C6-O7 114°; C4-C6-O8-C9 175°; C6-O8-C9-C10 -92°; hydrogen bond O5-H···O7 2.05 Å | 0.00
2: C1-N2-C4-O5 60°; N2-C4-O5-H20 -110°; N2-C4-C6-O7 115°; C4-C6-O8-C9 -179°; C6-O8-C9-C10 95°; hydrogen bond O5-H···O7 2.04 Å | 0.46
3: C1-N2-C4-O5 -158°; N2-C4-O5-H20 -114°; N2-C4-C6-O7 108°; C4-C6-O8-C9 175°; C6-O8-C9-C10 -94°; hydrogen bond O5-H···O7 2.03 Å | 1.58
4: C1-N2-C4-O5 71°; N2-C4-O5-H20 -116°; N2-C4-C6-O7 110°; C4-C6-O8-C9 179°; C6-O8-C9-C10 95°; hydrogen bond O5-H···O7 2.03 Å | 2.09
5: C1-N2-C4-O5 -65°; N2-C4-O5-H20 -92°; N2-C4-C6-O7 -76°; C4-C6-O8-C9 -176°; C6-O8-C9-C10 96° | 2.73